# Bond strengths of CCC1CCCC(OC)C1 (computed, isolated molecules, 298.15 K, ±2 kJ/mol)

bond: radicals formed | bond dissociation enthalpy (kJ/mol)
C-C: methyl radical, [CH3] + [CH2]C1CCCC(OC)C1 | 373.5
C-C: ethyl radical, [CH2]C + COC1C[CH]CCC1 | 366.4
C-O: CCC1C[CH]CCC1 + methoxy radical, C[O] | 361.8
C-O: CCC1CCCC([O])C1 + methyl radical, [CH3] | 349.0
C-H: [CH2]CC1CCCC(OC)C1 + hydrogen atom, [H] | 422.1
C-H: C[CH]C1CCCC(OC)C1 + hydrogen atom, [H] | 413.3
C-H: CC[C]1CCCC(OC)C1 + hydrogen atom, [H] | 406.4
C-H: CCC1[CH]CCC(OC)C1 + hydrogen atom, [H] | 415.1
C-H: CCC1C[CH]CC(OC)C1 + hydrogen atom, [H] | 413.1
C-H: CCC1CC[CH]C(OC)C1 + hydrogen atom, [H] | 416.7
C-H: CCC1CCC[C](OC)C1 + hydrogen atom, [H] | 397.3
C-H: [CH2]OC1CCCC(CC)C1 + hydrogen atom, [H] | 398.5
C-H: CCC1[CH]C(OC)CCC1 + hydrogen atom, [H] | 415.0